Relaxed molecules, calculated positions (Å). Atoms in the order of the SMILES, hydrogens last

{"atoms": ["N", "C", "C", "C", "C", "C", "C", "C", "C", "C", "C", "O", "O", "O", "C", "C", "H", "H", "H", "H", "H", "H", "H"],
 "positions": [[-3.516, -4.964, 0.153], [-2.891, -3.991, 0.092], [-2.121, -2.784, 0.018], [-0.822, -2.752, 0.529], [-0.08, -1.584, 0.458], [-0.627, -0.436, -0.122], [0.148, 0.793, -0.196], [-0.118, 2.038, -0.699], [1.047, 2.817, -0.47], [1.934, 1.993, 0.156], [3.292, 2.191, 0.659], [3.953, 1.358, 1.219], [3.718, 3.446, 0.413], [1.397, 0.759, 0.328], [-1.927, -0.477, -0.633], [-2.672, -1.64, -0.565], [-0.402, -3.641, 0.976], [0.925, -1.556, 0.852], [-1.029, 2.355, -1.173], [1.219, 3.847, -0.725], [4.611, 3.499, 0.776], [-2.359, 0.404, -1.085], [-3.678, -1.673, -0.959]]}

Bonds of each atom but hydrogen, with their lengths:
N1: C2 1.158
C2: N1 1.158, C3 1.434
C3: C2 1.434, C4 1.396, C16 1.397
C4: C3 1.396, C5 1.386, H17 1.080
C5: C4 1.386, C6 1.398, H18 1.080
C6: C5 1.398, C7 1.455, C15 1.397
C7: C6 1.455, C8 1.369, O14 1.355
C8: C7 1.369, C9 1.420, H19 1.075
C9: C8 1.420, C10 1.363, H20 1.075
C10: C9 1.363, C11 1.462, O14 1.357
C11: C10 1.462, O12 1.202, O13 1.348
O12: C11 1.202
O13: C11 1.348, H21 0.965
O14: C7 1.355, C10 1.357
C15: C6 1.397, C16 1.383, H22 1.080
C16: C3 1.397, C15 1.383, H23 1.081

Double bond: C11=O12
Triple bond: N1#C2
Aromatic bonds: C3:C4, C3:C16, C4:C5, C5:C6, C6:C15, C7:C8, C7:O14, C8:C9, C9:C10, C10:O14, C15:C16

SMILES: N#Cc1ccc(-c2ccc(C(=O)O)o2)cc1


{"atoms": ["C", "C", "O", "O", "C", "N", "N", "O", "O", "C", "O", "O", "H", "H", "H", "H", "H", "H"],
 "positions": [[1.515, -2.445, 0.205], [0.321, -1.595, -0.077], [-0.723, -1.953, -0.554], [0.545, -0.3, 0.265], [-0.562, 0.557, 0.017], [-0.215, 1.879, 0.432], [-0.095, 2.061, 1.82], [-0.768, 1.349, 2.533], [0.643, 2.962, 2.158], [-0.851, 0.64, -1.48], [0.004, 0.621, -2.319], [-2.155, 0.793, -1.707], [1.841, -2.301, 1.233], [2.328, -2.139, -0.45], [1.265, -3.484, 0.026], [-1.44, 0.221, 0.559], [0.618, 2.262, 0.003], [-2.27, 0.875, -2.662]]}

Bonds of each atom but hydrogen, with their lengths:
C1: C2 1.493, H13 1.088, H14 1.088, H15 1.084
C2: C1 1.493, O3 1.202, O4 1.358
O3: C2 1.202
O4: C2 1.358, C5 1.422
C5: O4 1.422, N6 1.428, C10 1.527, H16 1.085
N6: C5 1.428, N7 1.405, H17 1.012
N7: N6 1.405, O8 1.212, O9 1.213
O8: N7 1.212
O9: N7 1.213
C10: C5 1.527, O11 1.198, O12 1.332
O11: C10 1.198
O12: C10 1.332, H18 0.965

Double bonds: C2=O3, N7=O8, C10=O11

SMILES: CC(=O)O[C@@H](N[N+](=O)[O-])C(=O)O